Calculated reaction enthalpies from bond strengths (gas phase, 298.15 K, bond dissociation enthalpies in kJ/mol, ±2 kJ/mol)

Cc1ccc2ccc(C)nc2c1 + O → CO + Cc1ccc2ccccc2n1: ΔH 74 kJ/mol
  broken: C-C in Cc1ccc2ccc(C)nc2c1 433, O-H in O 496
  formed: C-O in CO 384, C-H in Cc1ccc2ccccc2n1 471